Computed conformers of Cc1ccccc1CNc1ncnc2nsnc12 (isolated molecules, atoms numbered as in the SMILES, hydrogens last, machine-learned potential, ±0.1 kcal/mol)

conformer,shape,ΔE (kcal/mol)
1,C6-C7-C8-N9 -112°; C7-C8-N9-C10 -130°; C8-N9-C10-N11 -3°,0.00
2,C6-C7-C8-N9 -107°; C7-C8-N9-C10 80°; C8-N9-C10-N11 8°,0.86
3,C6-C7-C8-N9 -112°; C7-C8-N9-C10 76°; C8-N9-C10-N11 8°,0.87